Conformers (computed, isolated molecules, atoms numbered as in the SMILES, hydrogens last, ±0.1 kcal/mol):

**NC[C@H]1CCN(C#C[C@@H]2CCCN2)CN1**

conformer: shape | relative energy (kcal/mol)
1: H16-N1-C2-C3 54°; N1-C2-C3-C4 171° | 0.00
2: H16-N1-C2-C3 -69°; N1-C2-C3-C4 175° | 0.12
3: H16-N1-C2-C3 154°; N1-C2-C3-C4 -70° | 0.76
4: H16-N1-C2-C3 166°; N1-C2-C3-C4 59° | 1.10
5: H16-N1-C2-C3 170°; N1-C2-C3-C4 174° | 3.28

**C[S@](=O)C[C@H](Br)C(F)(F)F**

1: C1-S2-C4-C5 77°; S2-C4-C5-Br6 -95°; C4-C5-C7-F8 -60° | 0.00
2: C1-S2-C4-C5 166°; S2-C4-C5-Br6 -160°; C4-C5-C7-F8 -61° | 0.28
3: C1-S2-C4-C5 -57°; S2-C4-C5-Br6 -54°; C4-C5-C7-F8 60° | 1.32
4: C1-S2-C4-C5 176°; S2-C4-C5-Br6 -87°; C4-C5-C7-F8 -61° | 2.40
5: C1-S2-C4-C5 -162°; S2-C4-C5-Br6 65°; C4-C5-C7-F8 -170° | 3.42

**C[S@](=O)C[C@@H](Br)C(F)(F)F**

1: C1-S2-C4-C5 166°; S2-C4-C5-Br6 69°; C4-C5-C7-F8 60° | 0.00
2: C1-S2-C4-C5 -109°; S2-C4-C5-Br6 68°; C4-C5-C7-F8 179° | 2.74
3: C1-S2-C4-C5 77°; S2-C4-C5-Br6 113°; C4-C5-C7-F8 58° | 2.79
4: C1-S2-C4-C5 -56°; S2-C4-C5-Br6 178°; C4-C5-C7-F8 -53° | 3.37
5: C1-S2-C4-C5 -104°; S2-C4-C5-Br6 -57°; C4-C5-C7-F8 54° | 4.09

**N[C@H]1CC[C@H](c2ccc(Cl)cc2)C1=O**

1: H15-N1-C2-C3 88°; C4-C5-C6-C7 -176° | 0.00
2: H15-N1-C2-C3 -153°; C4-C5-C6-C7 -63° | 0.15
3: H15-N1-C2-C3 -58°; C4-C5-C6-C7 9° | 0.25
4: H15-N1-C2-C3 -172°; C4-C5-C6-C7 175° | 1.48
5: H15-N1-C2-C3 -53°; C4-C5-C6-C7 -3° | 2.22

**N[C@H]1CC[C@@H](c2ccc(Cl)cc2)C1=O**

1: H15-N1-C2-C3 67°; C4-C5-C6-C7 -118° | 0.00
2: H15-N1-C2-C3 -174°; C4-C5-C6-C7 11° | 0.22
3: H15-N1-C2-C3 81°; C4-C5-C6-C7 -87° | 0.42
4: H15-N1-C2-C3 -171°; C4-C5-C6-C7 -95° | 1.21
5: H15-N1-C2-C3 -170°; C4-C5-C6-C7 -1° | 1.30

**CN(C)CC(=O)c1cccc(S(C)(=O)=O)c1**

1: C1-N2-C4-C5 170°; N2-C4-C5-O6 117°; C4-C5-C7-C8 -179°; C10-C11-S12-C13 -95° | 0.00
2: C1-N2-C4-C5 65°; N2-C4-C5-O6 -123°; C4-C5-C7-C8 -175°; C10-C11-S12-C13 98° | 0.02
3: C1-N2-C4-C5 68°; N2-C4-C5-O6 -124°; C4-C5-C7-C8 -172°; C10-C11-S12-C13 -85° | 0.51
4: C1-N2-C4-C5 64°; N2-C4-C5-O6 -126°; C4-C5-C7-C8 9°; C10-C11-S12-C13 95° | 0.93